## Calculated enthalpies of isomers (isolated molecules, 298.15 K)

### C7H6N4O2 (±0.6 kcal/mol)

isomer: relative enthalpy (kcal/mol)
Cc1nc(NC(=O)O)ncc1C#N: 0.0
COC(=O)c1nc(N)cc(C#N)n1: 26.8
O=C(Nc1nnco1)c1cc[nH]c1: 41.3
Nc1nc2ccc([N+](=O)[O-])cc2[nH]1: 68.0
O=C(Cc1c[nH]nn1)c1cnoc1: 82.7
[N-]=[N+]=Nc1cccc(C[N+](=O)[O-])c1: 123.0

### C12H20FN3O (±0.3 kcal/mol)

CC(C)[C@@]1(F)CNCC[C@@H]1OCc1ncc[nH]1: 0.0
CC(C)[C@@]1(F)CNCC[C@H]1OCc1ncc[nH]1: 0.3

### C3H6BrNOSi (±0.3 kcal/mol)

O=C(C[SiH3])/N=C\Br: 0.0
N#C[C@@](O)(Br)C[SiH3]: 3.2
O=C(CBr)/N=C\[SiH3]: 9.8